Computed heats of reaction (isolated molecules, 298.15 K, ±3 kJ/mol):

reaction: type, ΔH (kJ/mol)
NCC1C(=O)NC(=O)C1c1ccco1 + chlorine (ClCl) = NC(Cl)C1C(=O)NC(=O)C1c1ccco1 + hydrogen chloride (Cl): chlorination of a saturated carbon, -144
NCC1C(=O)NC(=O)C1c1ccco1 + chlorine (ClCl) = NCC1C(=O)NC(=O)C1c1occc1Cl + hydrogen chloride (Cl): chlorination of the aromatic ring, -111
COCC(C)SC + methane (C) = ethane (CC) + COCCSC: exchange of groups with methane, 20
COCC(C)SC + methane (C) = CCOC + CCSC: exchange of groups with methane, 18